Calculated conformers (isolated molecules, atoms numbered as in the SMILES, hydrogens last, from a machine-learned potential, ±0.1 kcal/mol):

**NCc1cccc2c(O[C@H](O)Cl)cc(F)cc12**

| conformer | shape | energy above the lowest (kcal/mol) |
| --- | --- | --- |
| 1 | H18-N1-C2-C3 -58°; N1-C2-C3-C4 103°; C7-C8-O9-C10 172°; C8-O9-C10-O11 -162°; O9-C10-O11-H26 -60° | 0.00 |
| 2 | H18-N1-C2-C3 58°; N1-C2-C3-C4 -114°; C7-C8-O9-C10 -162°; C8-O9-C10-O11 -79°; O9-C10-O11-H26 -57° | 0.32 |
| 3 | H18-N1-C2-C3 72°; N1-C2-C3-C4 4°; C7-C8-O9-C10 -164°; C8-O9-C10-O11 -79°; O9-C10-O11-H26 -57° | 0.78 |
| 4 | H18-N1-C2-C3 59°; N1-C2-C3-C4 -115°; C7-C8-O9-C10 110°; C8-O9-C10-O11 57°; O9-C10-O11-H26 -75° | 1.29 |
| 5 | H18-N1-C2-C3 -178°; N1-C2-C3-C4 114°; C7-C8-O9-C10 -96°; C8-O9-C10-O11 50°; O9-C10-O11-H26 -70° | 1.49 |

**N[C@]1(F)S[C@@H]2[C@H](NC(=O)N(CO)c3ncccc3F)CO[C@@H]21**

| conformer | shape | energy above the lowest (kcal/mol) |
| --- | --- | --- |
| 1 | H23-N1-C2-F3 -59°; C5-C6-N7-C8 153°; C6-N7-C8-O9 -3°; N7-C8-N10-C11 -174°; C8-N10-C11-O12 -71°; hydrogen bond N7-H···N14 1.93 Å; hydrogen bond O12-H···O9 2.17 Å | 0.00 |
| 2 | H23-N1-C2-F3 53°; C5-C6-N7-C8 167°; C6-N7-C8-O9 -5°; N7-C8-N10-C11 41°; C8-N10-C11-O12 70°; hydrogen bond O12-H···N14 2.17 Å | 0.93 |
| 3 | H23-N1-C2-F3 54°; C5-C6-N7-C8 163°; C6-N7-C8-O9 -5°; N7-C8-N10-C11 22°; C8-N10-C11-O12 -75°; hydrogen bond N7-H···O12 2.12 Å | 1.84 |
| 4 | H23-N1-C2-F3 -154°; C5-C6-N7-C8 77°; C6-N7-C8-O9 9°; N7-C8-N10-C11 -20°; C8-N10-C11-O12 74°; hydrogen bond N7-H···O12 2.09 Å | 2.19 |
| 5 | H23-N1-C2-F3 -59°; C5-C6-N7-C8 164°; C6-N7-C8-O9 -5°; N7-C8-N10-C11 22°; C8-N10-C11-O12 -74°; hydrogen bond N7-H···O12 2.09 Å | 3.15 |

**C#C[C@H](C=O)/C=C/CCO**

| conformer | shape | energy above the lowest (kcal/mol) |
| --- | --- | --- |
| 1 | C2-C3-C4-O5 -120°; C2-C3-C6-C7 19°; C6-C7-C8-C9 -91°; C7-C8-C9-O10 65°; C8-C9-O10-H20 -61° | 0.00 |
| 2 | C2-C3-C4-O5 -132°; C2-C3-C6-C7 -118°; C6-C7-C8-C9 -106°; C7-C8-C9-O10 64°; C8-C9-O10-H20 -51° | 1.42 |
| 3 | C2-C3-C4-O5 138°; C2-C3-C6-C7 8°; C6-C7-C8-C9 116°; C7-C8-C9-O10 174°; C8-C9-O10-H20 66° | 1.58 |
| 4 | C2-C3-C4-O5 134°; C2-C3-C6-C7 8°; C6-C7-C8-C9 -120°; C7-C8-C9-O10 65°; C8-C9-O10-H20 180° | 1.59 |
| 5 | C2-C3-C4-O5 135°; C2-C3-C6-C7 6°; C6-C7-C8-C9 3°; C7-C8-C9-O10 -68°; C8-C9-O10-H20 -176° | 2.11 |

**C[C@]1(C#N)CN[C@@H](OC(=O)c2cccnc2)C1**

| conformer | shape | energy above the lowest (kcal/mol) |
| --- | --- | --- |
| 1 | N6-C7-O8-C9 -68°; C7-O8-C9-O10 -4°; O8-C9-C11-C12 -9° | 0.00 |
| 2 | N6-C7-O8-C9 -69°; C7-O8-C9-O10 -1°; O8-C9-C11-C12 178° | 0.64 |
| 3 | N6-C7-O8-C9 -69°; C7-O8-C9-O10 -2°; O8-C9-C11-C12 173° | 0.76 |
| 4 | N6-C7-O8-C9 -167°; C7-O8-C9-O10 -1°; O8-C9-C11-C12 4° | 2.10 |